# Calculated isomers (gas phase, 298.15 K)

## C5H8BClO3 (±0.2 kcal/mol)

isomer: ΔH relative to the lowest isomer listed (kcal/mol)
C=CO[C@H](Cl)/C=C\B(O)O: 0.0
C=CO[C@H](Cl)/C=C/B(O)O: 0.0

## C5H8N2O (±0.4 kcal/mol)

CN(C=O)CCC#N: 0.0
CCN(C=O)CC#N: 3.2
N#C[C@H](CN)CC=O: 9.5
CC(=O)CCN=C=N: 12.4
C#CCNC(=O)NC: 27.0
C#CCNCC(N)=O: 31.2
C#CCN(C=O)CN: 38.7
CC[C@H](CC#N)N=O: 52.1
CC#CCN(C)N=O: 85.2
C#CCCN(C)N=O: 87.3
CC#C[C@H](CN)N=O: 89.1
C#CC[C@H](CN)N=O: 90.8

## C16H23N5OS (±1 kcal/mol)

CC[C@]1(C(=O)Nc2nsc3ccccc23)CCN([C@H](N)CN)C1: 0.0
CS[C@H]1NC[C@H]2C[C@@H](/C=C/c3cnc(NC(C)=O)nn3)CC[C@@H]21: 34.0
C(=N/c1cncnn1)/[C@H]1C[C@@H]2SCC[C@]2(O[C@@H]2CCCCN2)C1: 52.2
COC[C@]1(N(C)c2nncc3cnccc23)NC[C@@H](C(C)C)S1: 52.9

## C10H8ClNO3 (±0.2 kcal/mol)

O=C(O)CC(=O)/N=C/c1ccc(Cl)cc1: 0.0
O=C(O)CC(=O)/N=C\c1ccc(Cl)cc1: 3.2

## C11H14N6O2 (±0.3 kcal/mol)

NNc1cc(CNO)c(O)cc1/C=C/c1c[nH]nn1: 0.0
NNc1cc(CNO)c(O)cc1/C=C\c1c[nH]nn1: 0.0

## C13H15NO3 (±0.3 kcal/mol)

C=CO[C@H](/C=C\NC(C)=O)Oc1ccccc1: 0.0
C=CO[C@H](/C=C/NC(C)=O)Oc1ccccc1: 2.0

## C10H13NO3S (±0.7 kcal/mol)

Cc1cccc(NC(=O)CS(C)(=O)=O)c1: 0.0
CCNS(=O)(=O)c1cccc(C(C)=O)c1: 12.9

## C11H9F2NO5 (±0.3 kcal/mol)

C#C[C@H]1OC[C@](F)([C@@H](O)OC(=O)c2cnoc2)[C@@H]1F: 0.0
C#C[C@H]1OC[C@](F)([C@H](O)OC(=O)c2cnoc2)[C@@H]1F: 0.7
C#C[C@H]1OC[C@](F)([C@H](O)OC(=O)c2cnoc2)[C@H]1F: 0.9
C#C[C@H]1OC[C@](F)([C@@H](O)OC(=O)c2cnoc2)[C@H]1F: 1.2